Vibrations (computed, isolated molecules, harmonic)

COC(=N)CCN, C4H10N2O:

Harmonic vibrations (cm^-1): 43, 108, 153, 197, 224, 280, 328, 418, 449, 597, 714, 837, 852, 874, 913, 943, 1018, 1096, 1119, 1135, 1174, 1187, 1220, 1227, 1337, 1356, 1405, 1432, 1478, 1489, 1491, 1509, 1522, 1660, 1707, 3005, 3058, 3068, 3089, 3128, 3137, 3170, 3500, 3522, 3589
Zero-point energy: 94.0 kcal/mol
Entropy at 298.15 K (vibrations below 60 cm^-1 counted as 60): 370.7 J/(mol K)
Rotational constants (GHz): 4.745, 1.619, 1.523

C#CC[C@@H]1O[C@@H]1[Si](C)(C)C, C8H14OSi:

Harmonic vibrations (cm^-1): 33, 46, 99, 141, 151, 159, 168, 180, 195, 220, 234, 250, 318, 342, 384, 439, 520, 602, 646, 654, 662, 682, 704, 707, 766, 782, 786, 866, 869, 873, 925, 953, 970, 1016, 1114, 1155, 1232, 1283, 1287, 1288, 1296, 1328, 1362, 1458, 1462, 1463, 1464, 1471, 1474, 1479, 1491, 2176, 3028, 3028, 3028, 3058, 3062, 3107, 3110, 3112, 3114, 3115, 3117, 3123, 3130, 3462
Zero-point energy: 123.3 kcal/mol
Entropy at 298.15 K (vibrations below 60 cm^-1 counted as 60): 475.6 J/(mol K)
Rotational constants (GHz): 1.502, 0.856, 0.688

C=C(CO/C=C/B(O)O)C(=O)O, C6H9BO5:

Harmonic vibrations (cm^-1): 31, 40, 47, 76, 128, 148, 190, 243, 289, 350, 355, 394, 399, 488, 497, 522, 553, 583, 598, 646, 655, 663, 826, 831, 840, 882, 943, 978, 994, 1002, 1012, 1036, 1058, 1135, 1188, 1258, 1275, 1304, 1372, 1386, 1408, 1415, 1433, 1453, 1498, 1663, 1693, 1788, 3061, 3114, 3165, 3172, 3203, 3271, 3779, 3867, 3901
Zero-point energy: 100.2 kcal/mol
Entropy at 298.15 K (vibrations below 60 cm^-1 counted as 60): 467.9 J/(mol K)
Rotational constants (GHz): 1.690, 0.404, 0.373

C=C(CO/C=C\B(O)O)C(=O)O, C6H9BO5:

Harmonic vibrations (cm^-1): 25, 35, 49, 70, 96, 142, 211, 266, 304, 315, 352, 387, 436, 470, 538, 571, 577, 610, 675, 685, 694, 735, 785, 799, 807, 838, 960, 968, 973, 989, 1035, 1043, 1081, 1120, 1164, 1224, 1288, 1311, 1342, 1392, 1424, 1430, 1455, 1462, 1496, 1677, 1691, 1796, 3043, 3131, 3136, 3158, 3188, 3259, 3776, 3796, 3858
Zero-point energy: 100.3 kcal/mol
Entropy at 298.15 K (vibrations below 60 cm^-1 counted as 60): 466.2 J/(mol K)
Rotational constants (GHz): 1.426, 0.571, 0.491

O=C(NCCl)NCCO, C4H9ClN2O2:

Harmonic vibrations (cm^-1): 32, 75, 91, 124, 181, 221, 274, 362, 373, 473, 480, 497, 587, 606, 636, 663, 775, 813, 918, 978, 991, 1105, 1122, 1148, 1205, 1256, 1271, 1300, 1318, 1370, 1387, 1405, 1475, 1486, 1488, 1504, 1513, 1584, 1751, 2987, 3063, 3081, 3120, 3121, 3196, 3610, 3651, 3682
Zero-point energy: 92.0 kcal/mol
Entropy at 298.15 K (vibrations below 60 cm^-1 counted as 60): 415.2 J/(mol K)
Rotational constants (GHz): 2.481, 0.700, 0.615

CC(=O)c1cccnc1CN, C8H10N2O:

Harmonic vibrations (cm^-1): 51, 99, 117, 162, 171, 226, 292, 322, 361, 401, 426, 488, 523, 601, 611, 618, 703, 796, 815, 840, 890, 922, 970, 974, 1001, 1044, 1060, 1100, 1111, 1126, 1178, 1233, 1274, 1287, 1311, 1378, 1392, 1398, 1469, 1478, 1485, 1489, 1490, 1608, 1631, 1650, 1741, 3048, 3079, 3120, 3135, 3166, 3175, 3197, 3215, 3501, 3593
Zero-point energy: 108.0 kcal/mol
Entropy at 298.15 K (vibrations below 60 cm^-1 counted as 60): 415.7 J/(mol K)
Rotational constants (GHz): 1.395, 1.165, 0.671